# Conformers (computed, gas phase, atoms numbered as in the SMILES, hydrogens last, ±0.004 eV)

## OCc1cc(OC(F)(F)F)on1

{"conformer": "1", "shape": "H13-O1-C2-C3 -66°; O1-C2-C3-C4 -56°; C4-C5-O6-C7 0°; C5-O6-C7-F8 -180°", "relative_energy_ev": 0.000}
{"conformer": "2", "shape": "H13-O1-C2-C3 66°; O1-C2-C3-C4 55°; C4-C5-O6-C7 -124°; C5-O6-C7-F8 47°", "relative_energy_ev": 0.041}
{"conformer": "3", "shape": "H13-O1-C2-C3 -180°; O1-C2-C3-C4 -1°; C4-C5-O6-C7 -1°; C5-O6-C7-F8 61°", "relative_energy_ev": 0.059}
{"conformer": "4", "shape": "H13-O1-C2-C3 -180°; O1-C2-C3-C4 1°; C4-C5-O6-C7 179°; C5-O6-C7-F8 -61°", "relative_energy_ev": 0.120}

## OCc1ccno1

{"conformer": "1", "shape": "H8-O1-C2-C3 -60°; O1-C2-C3-C4 -112°", "relative_energy_ev": 0.000}
{"conformer": "2", "shape": "H8-O1-C2-C3 -180°; O1-C2-C3-C4 1°", "relative_energy_ev": 0.031}

## Oc1cc(-c2ccccc2)no1

{"conformer": "1", "shape": "H13-O1-C2-C3 180°; C3-C4-C5-C6 179°", "relative_energy_ev": 0.000}
{"conformer": "2", "shape": "H13-O1-C2-C3 0°; C3-C4-C5-C6 -3°", "relative_energy_ev": 0.067}